## Computed bond dissociation enthalpies (gas phase, 298.15 K, ±0.5 kcal/mol)

### C#Cc1ccnc(OC(C)=O)c1

bond,radicals formed,bond dissociation enthalpy (kcal/mol)
C-C,[C]#C + CC(=O)Oc1c[c]ccn1,138.7
C-H,[C]#Cc1ccnc(OC(C)=O)c1 + hydrogen atom ([H]),133.9
C-H,C#Cc1[c]c(OC(C)=O)ncc1 + hydrogen atom ([H]),115.8
C-H,C#Cc1[c]cnc(OC(C)=O)c1 + hydrogen atom ([H]),115.5
C-H,C#Cc1c[c]nc(OC(C)=O)c1 + hydrogen atom ([H]),108.6
C-H,C#Cc1ccnc(OC([CH2])=O)c1 + hydrogen atom ([H]),98.6
C-O,C#Cc1c[c]ncc1 + CC([O])=O,98.3
C-C,C#Cc1ccnc(O[C]=O)c1 + methyl radical ([CH3]),92.4
C-O,C#Cc1ccnc([O])c1 + acetyl radical (C[C]=O),81.0

### CS(=O)(=O)C=CBr

bond,radicals formed,bond dissociation enthalpy (kcal/mol)
C-H,CS(=O)(=O)[C]=CBr + hydrogen atom ([H]),112.9
C-H,CS(=O)(=O)C=[C]Br + hydrogen atom ([H]),109.1
C-H,[CH2]S(=O)(=O)C=CBr + hydrogen atom ([H]),104.2
C-Br,[CH]=CS(C)(=O)=O + bromine atom ([Br]),79.1
C-S,C[S](=O)=O + [CH]=CBr,78.3
C-S,methyl radical ([CH3]) + O=[S](=O)C=CBr,72.5

### CC(=O)Nc1coc(C2CC2)n1

bond,radicals formed,bond dissociation enthalpy (kcal/mol)
C-H,CC(=O)Nc1[c]oc(C2CC2)n1 + hydrogen atom ([H]),123.6
C-C,CC(=O)Nc1co[c]n1 + [CH]1CC1,123.3
C-N,CC([NH])=O + [c]1coc(C2CC2)n1,118.9
C-H,CC(=O)Nc1coc(C2[CH]C2)n1 + hydrogen atom ([H]),109.2
C-H,CC(=O)Nc1coc([C]2CC2)n1 + hydrogen atom ([H]),99.6
C-H,[CH2]C(=O)Nc1coc(C2CC2)n1 + hydrogen atom ([H]),97.8
N-H,CC(=O)[N]c1coc(C2CC2)n1 + hydrogen atom ([H]),95.8
C-C,methyl radical ([CH3]) + O=[C]Nc1coc(C2CC2)n1,89.9
C-N,acetyl radical (C[C]=O) + [NH]c1coc(C2CC2)n1,81.9

### CC(C)CC=NCN(C)C

bond,radicals formed,bond dissociation enthalpy (kcal/mol)
C-H,[CH2]C(C)CC=NCN(C)C + hydrogen atom ([H]),101.8
C-H,C[C](C)CC=NCN(C)C + hydrogen atom ([H]),97.0
C-H,CC(C)C[C]=NCN(C)C + hydrogen atom ([H]),96.0
C-H,[CH2]N(C)CN=CCC(C)C + hydrogen atom ([H]),93.2
C-C,[CH2]C(C)C + [CH]=NCN(C)C,90.1
C-C,methyl radical ([CH3]) + C[CH]CC=NCN(C)C,88.8
C-H,CC(C)[CH]C=NCN(C)C + hydrogen atom ([H]),88.5
C-N,C[N]CN=CCC(C)C + methyl radical ([CH3]),80.9
C-H,CC(C)CC=N[CH]N(C)C + hydrogen atom ([H]),78.0
C-C,isopropyl radical (C[CH]C) + [CH2]C=NCN(C)C,77.3
C-N,[CH2]N=CCC(C)C + C[N]C,70.6
C-N,CC(C)CC=[N] + [CH2]N(C)C,68.7

### O=S(=O)(c1ccncn1)C1CCC2CCCCCC21

bond,radicals formed,bond dissociation enthalpy (kcal/mol)
C-H,O=S(=O)(c1[c]cncn1)C1CCC2CCCCCC21 + hydrogen atom ([H]),116.7
C-H,O=S(=O)(c1ccn[c]n1)C1CCC2CCCCCC21 + hydrogen atom ([H]),109.6
C-H,O=S(=O)(c1c[c]ncn1)C1CCC2CCCCCC21 + hydrogen atom ([H]),107.2
C-H,O=S(=O)(c1ccncn1)C1C[CH]C2CCCCCC21 + hydrogen atom ([H]),98.5
C-H,O=S(=O)(c1ccncn1)C1CCC2C[CH]CCCC21 + hydrogen atom ([H]),98.5
C-H,O=S(=O)(c1ccncn1)C1CCC2CC[CH]CCC21 + hydrogen atom ([H]),97.6
C-H,O=S(=O)(c1ccncn1)C1[CH]CC2CCCCCC21 + hydrogen atom ([H]),97.6
C-H,O=S(=O)(c1ccncn1)C1CCC2[CH]CCCCC21 + hydrogen atom ([H]),97.3
C-H,O=S(=O)([C]1CCC2CCCCCC12)c1ccncn1 + hydrogen atom ([H]),96.9
C-H,O=S(=O)(c1ccncn1)C1CC[C]2CCCCCC21 + hydrogen atom ([H]),96.5
C-H,O=S(=O)(c1ccncn1)C1CCC2CCCC[CH]C21 + hydrogen atom ([H]),96.0
C-H,O=S(=O)(c1ccncn1)C1CCC2CCC[CH]CC21 + hydrogen atom ([H]),95.8
C-H,O=S(=O)(c1ccncn1)C1CCC2CCCCC[C]21 + hydrogen atom ([H]),91.9
C-S,O=[S](=O)c1ccncn1 + [CH]1CCC2CCCCCC12,74.2
C-S,O=[S](=O)C1CCC2CCCCCC21 + [c]1ccncn1,73.8

### CC(=O)CCOCOCS

bond,radicals formed,bond dissociation enthalpy (kcal/mol)
C-H,CC(=O)CCO[CH]OCS + hydrogen atom ([H]),99.4
C-H,[CH2]C(=O)CCOCOCS + hydrogen atom ([H]),96.4
C-H,CC(=O)C[CH]OCOCS + hydrogen atom ([H]),96.1
C-H,CC(=O)CCOCO[CH]S + hydrogen atom ([H]),95.6
C-H,CC(=O)[CH]COCOCS + hydrogen atom ([H]),95.5
C-O,CC(=O)CC[O] + [CH2]OCS,91.3
C-O,[CH2]OCCC(C)=O + [O]CS,90.2
S-H,CC(=O)CCOCOC[S] + hydrogen atom ([H]),86.9
C-O,[CH2]CC(C)=O + [O]COCS,86.1
C-C,methyl radical ([CH3]) + O=[C]CCOCOCS,85.5
C-C,acetyl radical (C[C]=O) + [CH2]COCOCS,85.4
C-C,[CH2]C(C)=O + [CH2]OCOCS,83.3
C-O,CC(=O)CCOC[O] + [CH2]S,80.4
C-S,[CH2]OCOCCC(C)=O + sulfanyl radical ([SH]),73.9